Computed electron affinities of radicals (isolated molecules, 298.15 K, machine-learned potential, ±0.02 eV)

radical	anion	electron affinity (eV)
[O]CC1COC(Br)C1	[O-]CC1COC(Br)C1	2.475
[O]CC1COC(C(F)(F)F)C1	[O-]CC1COC(C(F)(F)F)C1	2.389